Bonds broken and formed (computed, isolated molecules, 298.15 K, bond dissociation enthalpies in kJ/mol, ±2 kJ/mol)

CC(C)c1cc(C(F)(F)F)on1 + Br -> CC(CBr)c1cc(C(F)(F)F)on1 + [H][H]
Broken: C-H in CC(C)c1cc(C(F)(F)F)on1 427.9, Br-H in Br 364.7
Formed: C-Br in CC(CBr)c1cc(C(F)(F)F)on1 297.4, H-H in [H][H] 435.4
ΔH = 792.6 - 732.8 = 59.8 kJ/mol

CC(C)c1cc(C(N)=O)on1 + Br -> NC(=O)c1cc(Br)no1 + CCC
Broken: C-C in CC(C)c1cc(C(N)=O)on1 454.0, Br-H in Br 364.7
Formed: C-Br in NC(=O)c1cc(Br)no1 347.9, C-H in CCC 411.8
ΔH = 818.7 - 759.7 = 59.0 kJ/mol